Enthalpies of isomers (calculated, isolated molecules, 298.15 K)

C18H19NO4 (±4 kJ/mol):

isomer: relative enthalpy (kJ/mol)
C=Cc1ccc(CCc2conc2OC)c2c1[C@H](C(=O)OC)C2: 132.0
CO[C@H]1C[C@H](OC)[C@@]2(OC(=O)c3nccc4ccccc34)C[C@@H]12: 0.0

C7H10N2O2 (±0.9 kJ/mol):

COC(=O)[C@H]1CN[C@@H](C#N)C1: 1.0
COC(=O)[C@H]1CN[C@H](C#N)C1: 0.0

C11H12N2O (±3 kJ/mol):

CC/C(Cc1ccc(C#N)cc1)=N\O: 53.4
N#C[C@](N)(Cc1ccccc1)[C@H]1CO1: 44.8
O=C(CC1CC1)/N=C/c1ccncc1: 37.9
CN(/C=C/c1ccc(C#N)cc1)CO: 0.0

C7H11ClO (±0.8 kJ/mol):

CC(=O)C[C@H]1CC[C@H]1Cl: 2.1
CC(=O)C[C@H]1CC[C@@H]1Cl: 0.0